**Conformers of CC(C)[C@H]1CCSC1 (calculated, isolated molecules, atoms numbered as in the SMILES, hydrogens last, ±0.4 kJ/mol)**

conformer: shape, ΔE (kJ/mol)
- 1: C1-C2-C4-C5 -178°, 0.00
- 2: C1-C2-C4-C5 50°, 4.13
- 3: C1-C2-C4-C5 176°, 4.44
- 4: C1-C2-C4-C5 73°, 4.54
- 5: C1-C2-C4-C5 -60°, 11.50